Bonds broken and formed, calculated (gas phase, 298.15 K, bond dissociation enthalpies in kcal/mol, ±0.5 kcal/mol)

NC(=O)c1cncc(Br)c1 + chlorine, ClCl → hydrogen chloride, Cl + NC(=O)c1cncc(Br)c1Cl; broken H-C in NC(=O)c1cncc(Br)c1 112.2, Cl-Cl in chlorine, ClCl 57.8; formed H-Cl in hydrogen chloride, Cl 103.0, C-Cl in NC(=O)c1cncc(Br)c1Cl 91.4; ΔH 170.0 - 194.4 = -24.4 kcal/mol

NCN1CCOCC1 + hydrogen bromide, Br → BrN1CCOCC1 + methylamine, CN; broken N-C in NCN1CCOCC1 76.5, Br-H in hydrogen bromide, Br 87.2; formed N-Br in BrN1CCOCC1 46.3, C-H in methylamine, CN 92.7; ΔH 163.7 - 139.0 = 24.7 kcal/mol